# Isomers, calculated (isolated molecules, 298.15 K)

## C8H11NO2 (±0.9 kJ/mol)

{"isomer": "C=C(COC)CO/C=C/C#N", "enthalpy_above_the_lowest_of_these_kj_per_mol": 0.0}
{"isomer": "C=C(COC)CO/C=C\\C#N", "enthalpy_above_the_lowest_of_these_kj_per_mol": 2.4}

## C12H14F3N3O2S (±1.3 kJ/mol)

{"isomer": "FC(F)(F)O[C@H]1C[C@@H]2CNC[C@]2(Oc2cccnn2)CS1", "enthalpy_above_the_lowest_of_these_kj_per_mol": 0.2}
{"isomer": "FC(F)(F)O[C@H]1C[C@H]2CNC[C@@]2(Oc2cccnn2)CS1", "enthalpy_above_the_lowest_of_these_kj_per_mol": 1.8}
{"isomer": "FC(F)(F)O[C@H]1C[C@H]2CNC[C@]2(Oc2cccnn2)CS1", "enthalpy_above_the_lowest_of_these_kj_per_mol": 10.3}
{"isomer": "FC(F)(F)O[C@H]1C[C@@H]2CNC[C@@]2(Oc2cccnn2)CS1", "enthalpy_above_the_lowest_of_these_kj_per_mol": 0.0}

## C14H21NOSi (±1.1 kJ/mol)

{"isomer": "C[Si](C)(C)[C@H]1CC[C@H](c2ccc(N)cc2)C1=O", "enthalpy_above_the_lowest_of_these_kj_per_mol": 3.2}
{"isomer": "C[Si](C)(C)[C@H]1CC[C@@H](c2ccc(N)cc2)C1=O", "enthalpy_above_the_lowest_of_these_kj_per_mol": 0.0}

## C11H12F3N (±3 kJ/mol)

{"isomer": "CCc1cc(C2CC2)nc(C(F)(F)F)c1", "enthalpy_above_the_lowest_of_these_kj_per_mol": 75.4}
{"isomer": "CC[C@H]1CCc2nccc(C(F)(F)F)c21", "enthalpy_above_the_lowest_of_these_kj_per_mol": 0.0}
{"isomer": "C#C[C@H]1C[C@H](CC)[C@@H](C#N)[C@@H]1C(F)(F)F", "enthalpy_above_the_lowest_of_these_kj_per_mol": 177.1}
{"isomer": "C=C[C@H](N)Cc1ccc(C(F)(F)F)cc1", "enthalpy_above_the_lowest_of_these_kj_per_mol": 63.5}
{"isomer": "NCC/C=C/c1ccc(C(F)(F)F)cc1", "enthalpy_above_the_lowest_of_these_kj_per_mol": 59.5}
{"isomer": "C=CC[C@H](N)c1ccc(C(F)(F)F)cc1", "enthalpy_above_the_lowest_of_these_kj_per_mol": 67.1}
{"isomer": "FC(F)(F)C1(Cc2ccccc2)CNC1", "enthalpy_above_the_lowest_of_these_kj_per_mol": 104.9}
{"isomer": "NC/C=C/Cc1ccc(C(F)(F)F)cc1", "enthalpy_above_the_lowest_of_these_kj_per_mol": 72.0}

## C6H9NO (±1.5 kJ/mol)

{"isomer": "N#C[C@H]1CCCCO1", "enthalpy_above_the_lowest_of_these_kj_per_mol": 0.0}
{"isomer": "C=CC/C=C/C=N/O", "enthalpy_above_the_lowest_of_these_kj_per_mol": 206.0}

## C18H33NO3S (±1.4 kJ/mol)

{"isomer": "CCS(=O)(=O)[C@]1(OC)C[C@]2(C(C)(C)C)C[C@@H]2[C@H]1CNC1CCC1", "enthalpy_above_the_lowest_of_these_kj_per_mol": 14.9}
{"isomer": "CCS(=O)(=O)[C@]1(OC)C[C@@]2(C(C)(C)C)C[C@H]2[C@H]1CNC1CCC1", "enthalpy_above_the_lowest_of_these_kj_per_mol": 0.0}
{"isomer": "CCS(=O)(=O)[C@]1(OC)C[C@]2(C(C)(C)C)C[C@@H]2[C@@H]1CNC1CCC1", "enthalpy_above_the_lowest_of_these_kj_per_mol": 17.1}

## C13H9F3O2 (±1.2 kJ/mol)

{"isomer": "C#C/C(O)=C/C(=O)Cc1ccc(C(F)(F)F)cc1", "enthalpy_above_the_lowest_of_these_kj_per_mol": 0.0}
{"isomer": "C#C/C(O)=C\\C(=O)Cc1ccc(C(F)(F)F)cc1", "enthalpy_above_the_lowest_of_these_kj_per_mol": 39.1}

## C8H12O3 (±2 kJ/mol)

{"isomer": "COC1=CCC[C@H]1CC(=O)O", "enthalpy_above_the_lowest_of_these_kj_per_mol": 0.0}
{"isomer": "O=C(C[C@H]1CO1)OCC1CC1", "enthalpy_above_the_lowest_of_these_kj_per_mol": 168.9}
{"isomer": "CC(=O)C[C@H](C=O)C[C@H]1CO1", "enthalpy_above_the_lowest_of_these_kj_per_mol": 121.7}
{"isomer": "C=CO[C@H](/C=C\\CO)C(C)=O", "enthalpy_above_the_lowest_of_these_kj_per_mol": 154.8}